Enthalpies of homolysis (calculated, isolated molecules, 298.15 K, ±0.5 kcal/mol)

NS(=O)(=O)C1C2CCCCC2(NO)N1C(=O)COC(F)(F)F:

bond: radicals formed | enthalpy of homolysis (kcal/mol)
- N-O: [NH]C12CCCCC1C(S(N)(=O)=O)N2C(=O)COC(F)(F)F + [OH] | 66.5
- C-S: N[S](=O)=O + O=C(COC(F)(F)F)N1[CH]C2CCCCC21NO | 70.8
- C-N: NS(=O)(=O)C1C2CCCC[C]2N1C(=O)COC(F)(F)F + [NH]O | 74.5
- O-H: NS(=O)(=O)C1C2CCCCC2(N[O])N1C(=O)COC(F)(F)F + [H] | 77.8
- N-S: [NH2] + O=C(COC(F)(F)F)N1C([S](=O)=O)C2CCCCC21NO | 80.2
- N-H: NS(=O)(=O)C1C2CCCCC2([N]O)N1C(=O)COC(F)(F)F + [H] | 86.5
- C-C: NS(=O)(=O)C1C2CCCCC2(NO)N1[C]=O + [CH2]OC(F)(F)F | 86.9
- C-O: [CH2]C(=O)N1C(S(N)(=O)=O)C2CCCCC21NO + [O]C(F)(F)F | 91.5
- C-H: NS(=O)(=O)C1C2CCCCC2(NO)N1C(=O)[CH]OC(F)(F)F + [H] | 93.1
- C-H: NS(=O)(=O)C1C2C[CH]CCC2(NO)N1C(=O)COC(F)(F)F + [H] | 96.9
- C-N: NS(=O)(=O)C1[N]C2(NO)CCCCC12 + O=[C]COC(F)(F)F | 97.7
- C-H: NS(=O)(=O)C1C2[CH]CCCC2(NO)N1C(=O)COC(F)(F)F + [H] | 98.3
- C-H: NS(=O)(=O)C1C2CCC[CH]C2(NO)N1C(=O)COC(F)(F)F + [H] | 98.8
- C-H: NS(=O)(=O)[C]1C2CCCCC2(NO)N1C(=O)COC(F)(F)F + [H] | 98.9
- C-H: NS(=O)(=O)C1C2CC[CH]CC2(NO)N1C(=O)COC(F)(F)F + [H] | 99.6
- C-H: NS(=O)(=O)C1[C]2CCCCC2(NO)N1C(=O)COC(F)(F)F + [H] | 100.8
- C-O: NS(=O)(=O)C1C2CCCCC2(NO)N1C(=O)C[O] + F[C](F)F | 102.4
- N-H: [NH]S(=O)(=O)C1C2CCCCC2(NO)N1C(=O)COC(F)(F)F + [H] | 109.9
- C-F: NS(=O)(=O)C1C2CCCCC2(NO)N1C(=O)CO[C](F)F + [F] | 127.3

C=C(C)CCN=[N+]=[N-]:

- C-C: [CH2]C(=C)C + [CH2]N=[N+]=[N-] | 68.5
- C-N: [CH2]CC(=C)C + [N]=[N+]=[N-] | 72.7
- C-H: C=C(C)[CH]CN=[N+]=[N-] + [H] | 87.6
- C-H: [CH2]C(=C)CCN=[N+]=[N-] + [H] | 88.5
- C-H: C=C(C)C[CH]N=[N+]=[N-] + [H] | 90.3
- C-C: C=[C]C + [CH2]CN=[N+]=[N-] | 99.5
- C-C: C=[C]CCN=[N+]=[N-] + [CH3] | 99.6
- C-H: [CH]=C(C)CCN=[N+]=[N-] + [H] | 112.3

CS(=O)(=O)c1cnccc1C(N)=O:

- C-S: [CH3] + NC(=O)c1ccncc1[S](=O)=O | 74.2
- C-S: C[S](=O)=O + NC(=O)c1[c]cncc1 | 79.1
- C-C: CS(=O)(=O)c1[c]ccnc1 + N[C]=O | 99.7
- C-N: CS(=O)(=O)c1cnccc1[C]=O + [NH2] | 100.9
- C-H: [CH2]S(=O)(=O)c1cnccc1C(N)=O + [H] | 104.4
- C-H: CS(=O)(=O)c1cn[c]cc1C(N)=O + [H] | 107.8
- C-H: CS(=O)(=O)c1[c]nccc1C(N)=O + [H] | 108.7
- N-H: CS(=O)(=O)c1cnccc1C([NH])=O + [H] | 113.4
- C-H: CS(=O)(=O)c1cnc[c]c1C(N)=O + [H] | 114.0

OC1C=COC=C1:

- C-O: [OH] + [CH]1C=COC=C1 | 72.5
- C-H: O[C]1C=COC=C1 + [H] | 77.5
- O-H: [O]C1C=COC=C1 + [H] | 107.8
- C-H: OC1C=[C]OC=C1 + [H] | 113.5
- C-H: OC1[C]=COC=C1 + [H] | 114.2